**Computed reaction enthalpies from bond strengths (isolated molecules, 298.15 K, bond dissociation enthalpies in kcal/mol, ±0.5 kcal/mol)**

CCCS(N)(=O)=O + C → CCCS(=O)(=O)NC + [H][H]; broken N-H in CCCS(N)(=O)=O 105.9, C-H in C 104.7; formed N-C in CCCS(=O)(=O)NC 86.8, H-H in [H][H] 104.1; ΔH 210.6 - 190.9 = 19.7 kcal/mol

CN(C)CS(N)(=O)=O + OO → NO + CN(C)CS(=O)(=O)O; broken N-S in CN(C)CS(N)(=O)=O 68.7, O-O in OO 50.1; formed N-O in NO 63.6, S-O in CN(C)CS(=O)(=O)O 80.8; ΔH 118.8 - 144.4 = -25.6 kcal/mol

N#Cc1ccc(CS(N)(=O)=O)cc1 + Cl → N#Cc1ccc(C(Cl)S(N)(=O)=O)cc1 + [H][H]; broken C-H in N#Cc1ccc(CS(N)(=O)=O)cc1 92.5, Cl-H in Cl 103.0; formed C-Cl in N#Cc1ccc(C(Cl)S(N)(=O)=O)cc1 70.8, H-H in [H][H] 104.1; ΔH 195.5 - 174.9 = 20.6 kcal/mol